Calculated positions (bohr), relaxed positions (bohr), forces (hartree/bohr, ±0.00018) and work on the way back, half of force times distance (hartree), a distorted molecule. Atoms in the order of the SMILES, hydrogens last

N=C/C=C\C1CC1

atom x y z x0 y0 z0 Fx Fy Fz work
N1 -2.350 -3.049 -2.790 -2.303 -3.038 -2.838 -0.0422 0.0161 -0.0242 -0.0003
C2 -0.394 -4.033 -1.908 -0.365 -4.172 -1.935 0.0292 -0.0749 -0.0045 0.0057
C3 1.523 -2.971 -0.240 1.495 -3.008 -0.251 -0.0095 0.0062 -0.0040 0.0000
C4 1.499 -0.628 0.701 1.483 -0.649 0.697 -0.0050 0.0010 -0.0005 0.0000
C5 -0.368 1.325 0.293 -0.387 1.350 0.294 -0.0292 0.0236 -0.0027 0.0006
C6 -0.907 3.205 2.491 -0.891 3.128 2.479 0.0273 -0.0240 0.0084 0.0011
C7 0.537 4.062 0.245 0.564 4.048 0.249 0.0264 -0.0163 0.0150 0.0005
H8 -3.411 -4.253 -3.960 -3.302 -4.248 -3.946 0.0190 0.0124 0.0185 0.0012
H9 0.033 -6.153 -2.378 0.025 -6.150 -2.386 -0.0039 0.0335 0.0072 0.0000
H10 3.035 -4.233 0.244 3.047 -4.228 0.280 0.0041 -0.0024 0.0012 0.0000
H11 3.002 -0.067 1.918 3.044 -0.139 1.930 0.0127 0.0019 0.0088 0.0003
H12 -2.016 0.939 -0.905 -1.951 0.890 -0.923 0.0132 -0.0025 0.0063 0.0004
H13 -2.785 3.840 2.779 -2.812 3.770 2.720 -0.0131 0.0023 -0.0009 0.0001
H14 0.130 2.726 4.248 0.130 2.784 4.213 -0.0073 0.0091 -0.0144 0.0005
H15 2.595 4.297 0.457 2.572 4.334 0.466 -0.0139 0.0018 -0.0017 0.0002
H16 -0.352 5.275 -1.055 -0.353 5.324 -1.050 -0.0078 0.0122 -0.0124 0.0003

Sum of the work: 0.0107 hartree. Energy above the relaxed shape: 0.0110 hartree